## Reaction enthalpies from bond strengths, calculated (gas phase, 298.15 K, bond dissociation enthalpies in kJ/mol, ±2 kJ/mol)

CS(=O)(=O)CC(N)O + hydrogen peroxide (OO) → NC(O)CO + CS(=O)(=O)O; broken C-S in CS(=O)(=O)CC(N)O 310, O-O in hydrogen peroxide (OO) 210; formed C-O in NC(O)CO 404, S-O in CS(=O)(=O)O 378; ΔH 520 - 782 = -262 kJ/mol

OC1CCCC(O)O1 + methane (C) → COC1CCCC(O)O1 + hydrogen ([H][H]); broken O-H in OC1CCCC(O)O1 441, C-H in methane (C) 438; formed O-C in COC1CCCC(O)O1 349, H-H in hydrogen ([H][H]) 435; ΔH 879 - 784 = 95 kJ/mol

CN1CCN(CO)CC1 + hydrogen sulfide (S) → methanethiol (CS) + OCN1CCNCC1; broken C-N in CN1CCN(CO)CC1 339, S-H in hydrogen sulfide (S) 380; formed C-S in methanethiol (CS) 311, N-H in OCN1CCNCC1 400; ΔH 719 - 711 = 8 kJ/mol

CC1COOC1 + hydrogen peroxide (OO) → OC1COOC1 + methanol (CO); broken C-C in CC1COOC1 375, O-O in hydrogen peroxide (OO) 210; formed C-O in OC1COOC1 399, C-O in methanol (CO) 384; ΔH 585 - 783 = -198 kJ/mol